Bonds broken and formed (calculated, isolated molecules, 298.15 K, bond dissociation enthalpies in kJ/mol, ±2 kJ/mol)

OCC=CC[SiH3] + S -> [SiH3]CS + C=CCO
Broken: C-C in OCC=CC[SiH3] 415.9, S-H in S 380.5
Formed: C-S in [SiH3]CS 301.3, C-H in C=CCO 465.1
ΔH = 796.4 - 766.4 = 30.0 kJ/mol

CC(=O)Nc1nnon1 + O -> CC(=O)NO + c1nnon1
Broken: N-C in CC(=O)Nc1nnon1 500.1, O-H in O 496.4
Formed: N-O in CC(=O)NO 294.1, C-H in c1nnon1 515.0
ΔH = 996.5 - 809.1 = 187.4 kJ/mol

CCNC(=O)OCNC(C)=O + [H][H] -> CCNC(=O)OC + CC(N)=O
Broken: C-N in CCNC(=O)OCNC(C)=O 416.6, H-H in [H][H] 435.4
Formed: C-H in CCNC(=O)OC 414.1, N-H in CC(N)=O 466.9
ΔH = 852.0 - 881.0 = -29.0 kJ/mol

FC(F)(F)c1ccc2c(Cl)c[nH]c2c1 + ClCl -> FC(F)(F)c1cc2[nH]cc(Cl)c2cc1Cl + Cl
Broken: C-H in FC(F)(F)c1ccc2c(Cl)c[nH]c2c1 479.0, Cl-Cl in ClCl 242.0
Formed: C-Cl in FC(F)(F)c1cc2[nH]cc(Cl)c2cc1Cl 396.7, H-Cl in Cl 431.1
ΔH = 721.0 - 827.8 = -106.8 kJ/mol